Computed geometry (gas phase, Å, at the energy minimum)

36
C18H12FN5
C -0.7722 2.2142 -1.1848
H -2.3105 1.5622 2.7431
H 1.1945 -0.6143 -2.7482
H -0.2970 2.9348 -0.5339
H 2.5136 0.4817 2.9862
N -0.4313 -1.9710 -3.0918
C 2.4924 -1.3034 0.9245
N 2.0001 -2.6507 -1.0124
C 0.7455 -2.2411 -0.9480
N -1.6057 -0.1737 1.0164
C -1.2551 1.3417 2.8139
C 0.9216 1.6325 3.8043
C -2.0147 0.4801 -2.7761
C 0.2081 -0.6544 -3.2114
H 3.8642 -2.5511 -0.1379
H 0.3244 -0.4553 -4.2764
H -0.6187 -3.6513 -1.9894
N -2.7821 1.3910 -2.1673
H 1.5546 2.1128 4.5366
C -0.4449 1.9513 3.7445
C 0.6510 0.0795 1.9686
C -1.1285 -1.0131 0.1525
C -0.7223 0.3993 1.9158
C -0.6394 0.4191 -2.5781
H 3.2419 -0.9571 1.6199
H -2.5110 -0.2276 -3.4263
C -2.1492 2.2200 -1.3821
C 2.8472 -2.1901 -0.0658
N -0.0175 1.3026 -1.7856
C -0.1554 -2.6702 -2.0647
H -1.8352 -1.4515 -0.5439
C 1.1582 -0.8700 1.0071
C 1.4594 0.7119 2.9324
C 0.2556 -1.3876 0.0662
F -2.8824 3.1240 -0.7401
H -0.8593 2.6747 4.4320

Structure: Fc1cnc(C/N=C\c2nccc3c2cnc2ccccc23)cn1

34
C13H13FN6O
C 1.2775 -2.9026 -1.1375
H 4.5283 -2.5190 -0.2610
C -0.5157 -1.2056 -1.6318
H 3.8861 -0.1385 -0.5044
C 1.8620 -0.5747 -1.0470
C -2.8046 -0.4331 -0.7460
H 2.8470 -4.2892 -0.6739
C 0.9046 -1.5663 -1.2760
N -3.4506 -0.5401 0.5436
C 3.1582 -0.9178 -0.6808
H -0.7630 -1.1805 1.5878
H -1.3198 5.1465 2.6449
H -1.0390 -2.0942 -1.9883
C 0.5276 4.7551 1.5750
H -3.1593 -1.2340 -1.3936
N 0.7919 2.6954 0.6880
C -1.3011 -0.6399 -0.4520
C 3.5191 -2.2546 -0.5430
H -1.0595 -2.5700 0.5140
F 1.0150 5.9673 1.7761
N -0.9069 1.0946 0.9835
C -0.7327 4.4310 2.0860
C -1.3726 -1.5589 0.7679
O -2.7543 -1.6248 1.1637
N -0.7729 0.7112 -0.1908
H -3.0155 0.5323 -1.2034
N -1.2054 3.2189 1.8917
H -0.5292 -0.4663 -2.4345
N 1.2787 3.9214 0.9111
H -3.1985 0.2788 1.0979
C 2.5755 -3.2478 -0.7743
C -0.4085 2.4182 1.1715
H 0.5470 -3.6809 -1.3205
H 1.5906 0.4682 -1.1438

Structure: Fc1cnc(/N=N/[C@]2(Cc3ccccc3)CNOC2)nn1

24
C11H6F4N2O
H -3.7308 -1.9062 1.0469
C -0.4018 -0.3409 2.2373
C -1.1690 0.2696 1.2595
H 1.7612 3.7922 -1.8693
N 0.5253 2.7509 -0.5797
C -2.7997 -1.4702 1.3788
C -2.0422 -2.1038 2.3574
H 0.5214 0.1190 2.5584
C 1.4784 0.4499 -1.6899
C -0.8451 -1.5384 2.7852
N 0.5733 0.3721 -0.7196
C 1.4274 2.8142 -1.5487
C 0.1475 1.5236 -0.2196
F 1.7497 -0.8874 -3.5961
C 1.9388 1.6699 -2.1417
F 2.8460 1.7607 -3.1124
C -2.3639 -0.2724 0.8218
O -0.7722 1.5090 0.7558
F 1.4270 -1.9023 -1.7259
F 3.3141 -0.9429 -2.1141
H -2.3846 -3.0334 2.7883
C 1.9922 -0.8470 -2.2834
H -0.2566 -2.0268 3.5483
H -2.9364 0.2403 0.0627

Structure: Fc1cnc(Oc2ccccc2)nc1C(F)(F)F